Computed positions (Å) and forces (eV/Å, ±0.009), one bond to hydrogen stretched or pressed. Atoms in the order of the SMILES, hydrogens last

| molecule | bond | relaxed length (Å) | length (Å) | force on H, away from its neighbour (eV/Å) | energy above the relaxed shape (eV) |
| --- | --- | --- | --- | --- | --- |
| C#CC(=C)/C=C\C(N)=O | C4–H11 | 1.08 | 1.40 | -4.85 | 1.05 |
| CC(=O)C[C@@H]1C(=O)NC(=O)[C@H]1B(O)O | C1–H17 | 1.08 | 0.95 | 6.50 | 0.37 |
| COc1ccc([C@@H](N[C@@H]2CO2)C(=O)O)cc1 | C16–H29 | 1.08 | 1.29 | -4.26 | 0.56 |
| C=C[C@@H](CF)C[C@@H](C=C)OC | C2–H14 | 1.08 | 1.41 | -4.65 | 1.02 |

# C#CC(=C)/C=C\C(N)=O

| atom | x (Å) | y (Å) | z (Å) | Fx (eV/Å) | Fy (eV/Å) | Fz (eV/Å) |
| --- | --- | --- | --- | --- | --- | --- |
| C1 | -3.08 | -1.05 | -1.01 | 0.06 | 0.01 | 0.01 |
| C2 | -1.89 | -0.83 | -0.91 | -0.02 | -0.03 | 0.02 |
| C3 | -0.49 | -0.59 | -0.75 | -0.34 | 0.11 | -0.29 |
| C4 | 0.21 | 0.08 | -1.67 | -1.88 | 1.53 | -3.46 |
| C5 | 0.12 | -1.16 | 0.47 | 0.12 | 0.02 | 0.04 |
| C6 | 1.04 | -0.57 | 1.24 | -0.02 | -0.01 | -0.02 |
| C7 | 1.61 | 0.80 | 1.06 | 0.00 | -0.01 | 0.00 |
| N8 | 0.72 | 1.82 | 1.12 | -0.03 | 0.01 | 0.00 |
| O9 | 2.80 | 0.97 | 0.93 | 0.02 | 0.00 | 0.00 |
| H10 | -4.12 | -1.24 | -1.11 | -0.02 | 0.00 | 0.00 |
| H11 | -0.41 | 0.59 | -2.82 | 2.16 | -1.77 | 3.96 |
| H12 | 1.28 | 0.22 | -1.56 | -0.05 | 0.12 | -0.24 |
| H13 | -0.20 | -2.17 | 0.73 | 0.00 | 0.01 | -0.02 |
| H14 | 1.48 | -1.12 | 2.06 | -0.01 | 0.00 | 0.00 |
| H15 | 1.05 | 2.74 | 0.89 | -0.01 | -0.01 | 0.00 |
| H16 | -0.27 | 1.64 | 1.06 | 0.02 | 0.00 | 0.00 |

# CC(=O)C[C@@H]1C(=O)NC(=O)[C@H]1B(O)O

| atom | x (Å) | y (Å) | z (Å) | Fx (eV/Å) | Fy (eV/Å) | Fz (eV/Å) |
| --- | --- | --- | --- | --- | --- | --- |
| C1 | 3.44 | 0.57 | 0.46 | -2.67 | -3.05 | -4.72 |
| C2 | 1.99 | 0.32 | 0.76 | -0.03 | -0.07 | -0.11 |
| O3 | 1.44 | 0.83 | 1.72 | 0.04 | 0.01 | 0.00 |
| C4 | 1.26 | -0.62 | -0.17 | -0.04 | -0.02 | 0.00 |
| C5 | -0.23 | -0.75 | 0.11 | 0.03 | -0.01 | -0.02 |
| C6 | -0.77 | -1.96 | -0.63 | 0.00 | 0.03 | 0.01 |
| O7 | -0.33 | -3.08 | -0.61 | 0.01 | -0.03 | 0.00 |
| N8 | -1.87 | -1.55 | -1.36 | 0.01 | 0.01 | 0.01 |
| C9 | -2.14 | -0.20 | -1.26 | -0.02 | 0.00 | 0.00 |
| O10 | -3.06 | 0.36 | -1.82 | 0.01 | -0.01 | 0.00 |
| C11 | -1.12 | 0.42 | -0.34 | -0.01 | 0.02 | -0.01 |
| B12 | -1.83 | 1.33 | 0.79 | 0.00 | -0.01 | -0.01 |
| O13 | -1.24 | 1.57 | 1.98 | -0.03 | 0.01 | 0.00 |
| O14 | -3.04 | 1.89 | 0.54 | 0.00 | 0.01 | 0.00 |
| H15 | 3.51 | 1.17 | -0.45 | -0.04 | -0.06 | -0.07 |
| H16 | 3.96 | -0.37 | 0.27 | -0.05 | -0.02 | -0.06 |
| H17 | 3.85 | 1.04 | 1.18 | 2.79 | 3.18 | 4.94 |
| H18 | 1.73 | -1.60 | -0.07 | -0.01 | 0.02 | 0.00 |
| H19 | 1.44 | -0.30 | -1.20 | 0.00 | 0.00 | 0.01 |
| H20 | -0.36 | -0.95 | 1.18 | -0.01 | 0.00 | 0.01 |
| H21 | -2.42 | -2.18 | -1.92 | -0.01 | -0.01 | -0.01 |
| H22 | -0.55 | 1.13 | -0.96 | -0.01 | -0.01 | 0.01 |
| H23 | -0.34 | 1.23 | 2.04 | 0.02 | -0.01 | 0.00 |
| H24 | -3.37 | 1.65 | -0.33 | 0.00 | 0.00 | 0.01 |

# COc1ccc([C@@H](N[C@@H]2CO2)C(=O)O)cc1

| atom | x (Å) | y (Å) | z (Å) | Fx (eV/Å) | Fy (eV/Å) | Fz (eV/Å) |
| --- | --- | --- | --- | --- | --- | --- |
| C1 | 2.65 | -4.10 | -1.25 | 0.01 | -0.03 | 0.01 |
| O2 | 2.12 | -3.00 | -1.97 | -0.01 | 0.00 | -0.01 |
| C3 | 1.37 | -2.11 | -1.27 | 0.14 | -0.24 | 0.10 |
| C4 | 0.86 | -1.04 | -2.00 | -0.05 | 0.07 | 0.03 |
| C5 | 0.08 | -0.08 | -1.38 | 0.00 | -0.03 | 0.01 |
| C6 | -0.20 | -0.17 | -0.02 | 0.02 | 0.02 | -0.10 |
| C7 | -1.05 | 0.89 | 0.65 | 0.00 | 0.00 | 0.01 |
| N8 | -0.49 | 2.20 | 0.39 | -0.02 | -0.01 | 0.01 |
| C9 | -1.10 | 3.25 | 1.11 | 0.01 | 0.02 | 0.00 |
| C10 | -0.30 | 4.34 | 1.65 | 0.01 | -0.02 | -0.01 |
| O11 | -0.85 | 3.35 | 2.53 | 0.00 | -0.01 | 0.00 |
| C12 | -2.47 | 0.80 | 0.10 | 0.00 | -0.02 | 0.00 |
| O13 | -2.97 | 1.55 | -0.68 | 0.00 | 0.01 | 0.00 |
| O14 | -3.10 | -0.27 | 0.61 | -0.03 | 0.00 | -0.01 |
| C15 | 0.30 | -1.24 | 0.70 | 0.07 | -0.18 | 0.20 |
| C16 | 1.09 | -2.22 | 0.09 | 1.32 | -2.82 | 2.12 |
| H17 | 1.85 | -4.71 | -0.82 | 0.03 | 0.01 | -0.02 |
| H18 | 3.20 | -4.69 | -1.98 | 0.01 | 0.00 | -0.04 |
| H19 | 3.32 | -3.77 | -0.46 | -0.01 | -0.02 | -0.02 |
| H20 | 1.08 | -0.98 | -3.06 | 0.01 | -0.01 | 0.02 |
| H21 | -0.31 | 0.75 | -1.95 | 0.00 | 0.00 | 0.00 |
| H22 | -1.11 | 0.66 | 1.72 | 0.00 | 0.00 | 0.00 |
| H23 | 0.51 | 2.18 | 0.55 | 0.02 | 0.00 | 0.00 |
| H24 | -2.13 | 3.42 | 0.84 | 0.00 | 0.00 | 0.00 |
| H25 | 0.78 | 4.31 | 1.54 | -0.01 | 0.00 | 0.00 |
| H26 | -0.73 | 5.33 | 1.74 | -0.01 | 0.01 | 0.00 |
| H27 | -3.97 | -0.29 | 0.19 | 0.02 | 0.00 | 0.01 |
| H28 | 0.09 | -1.33 | 1.76 | -0.01 | 0.01 | -0.02 |
| H29 | 1.55 | -3.20 | 0.80 | -1.55 | 3.24 | -2.30 |

# C=C[C@@H](CF)C[C@@H](C=C)OC

| atom | x (Å) | y (Å) | z (Å) | Fx (eV/Å) | Fy (eV/Å) | Fz (eV/Å) |
| --- | --- | --- | --- | --- | --- | --- |
| C1 | 2.77 | -0.09 | -0.42 | 0.11 | -0.43 | 0.03 |
| C2 | 1.72 | -0.72 | -0.96 | 0.02 | -3.89 | -0.27 |
| C3 | 0.50 | -0.03 | -1.49 | -0.09 | -0.39 | -0.04 |
| C4 | 0.38 | -0.25 | -2.99 | 0.05 | -0.06 | -0.05 |
| F5 | 0.22 | -1.60 | -3.27 | -0.03 | 0.06 | -0.02 |
| C6 | -0.77 | -0.49 | -0.78 | 0.00 | -0.02 | 0.01 |
| C7 | -0.79 | -0.17 | 0.70 | 0.03 | -0.03 | 0.02 |
| C8 | -0.75 | 1.31 | 0.96 | 0.00 | 0.03 | 0.00 |
| C9 | 0.21 | 1.93 | 1.65 | 0.02 | -0.05 | 0.01 |
| O10 | -2.00 | -0.73 | 1.21 | 0.00 | 0.00 | 0.01 |
| C11 | -2.04 | -0.77 | 2.62 | -0.01 | 0.02 | -0.01 |
| H12 | 3.63 | -0.64 | -0.06 | -0.01 | 0.03 | 0.00 |
| H13 | 2.79 | 0.98 | -0.33 | -0.07 | 0.02 | -0.03 |
| H14 | 1.73 | -2.13 | -1.06 | -0.03 | 4.64 | 0.34 |
| H15 | 0.63 | 1.05 | -1.35 | 0.07 | -0.02 | 0.04 |
| H16 | -0.50 | 0.27 | -3.38 | -0.01 | 0.01 | 0.00 |
| H17 | 1.27 | 0.09 | -3.51 | -0.02 | -0.01 | 0.02 |
| H18 | -1.64 | -0.01 | -1.25 | -0.02 | 0.03 | -0.01 |
| H19 | -0.89 | -1.56 | -0.90 | 0.03 | 0.02 | 0.00 |
| H20 | 0.07 | -0.64 | 1.20 | -0.01 | 0.00 | -0.01 |
| H21 | -1.58 | 1.88 | 0.54 | 0.00 | 0.00 | 0.00 |
| H22 | 1.03 | 1.37 | 2.08 | -0.03 | 0.02 | -0.02 |
| H23 | 0.20 | 2.99 | 1.81 | 0.00 | 0.01 | 0.00 |
| H24 | -1.97 | 0.23 | 3.05 | 0.00 | 0.00 | 0.00 |
| H25 | -2.98 | -1.23 | 2.89 | 0.00 | -0.01 | 0.00 |
| H26 | -1.21 | -1.38 | 3.01 | 0.01 | -0.01 | 0.00 |